**Conformers of CC#CCO/C=C\B(O)O, calculated (isolated molecules, atoms numbered as in the SMILES, hydrogens last, from a machine-learned potential, ±0.1 kcal/mol)**

conformer: shape, ΔE (kcal/mol)
1: C3-C4-O5-C6 -67°; C4-O5-C6-C7 175°; C6-C7-B8-O9 180°; C7-B8-O9-H18 180°; C7-B8-O10-H19 0°, 0.00
2: C3-C4-O5-C6 -68°; C4-O5-C6-C7 173°; C6-C7-B8-O9 0°; C7-B8-O9-H18 0°; C7-B8-O10-H19 -180°, 0.02
3: C3-C4-O5-C6 -67°; C4-O5-C6-C7 177°; C6-C7-B8-O9 180°; C7-B8-O9-H18 0°; C7-B8-O10-H19 0°, 2.38
4: C3-C4-O5-C6 -67°; C4-O5-C6-C7 173°; C6-C7-B8-O9 180°; C7-B8-O9-H18 0°; C7-B8-O10-H19 0°, 2.38